Computed reaction enthalpies from bond strengths (isolated molecules, 298.15 K, bond dissociation enthalpies in kJ/mol, machine-learned potential, ±2 kJ/mol)

O=C(O)CC(=O)SCc1ccco1 + [H][H] → CC(=O)SCc1ccco1 + O=CO
Broken: C-C in O=C(O)CC(=O)SCc1ccco1 353, H-H in [H][H] 435
Formed: C-H in CC(=O)SCc1ccco1 406, C-H in O=CO 412
ΔH = 788 - 818 = -30 kJ/mol

CC(=O)OCCCCCC1CC1 + [H][H] → CC(=O)O + CCCCCC1CC1
Broken: O-C in CC(=O)OCCCCCC1CC1 374, H-H in [H][H] 435
Formed: O-H in CC(=O)O 457, C-H in CCCCCC1CC1 424
ΔH = 809 - 881 = -72 kJ/mol